**Reaction energies (computed, isolated molecules, 298.15 K, ±0.6 kcal/mol)**

reaction,reaction enthalpy (kcal/mol)
N=C=NCc1ccc([N+](=O)[O-])cc1 + 3 hydrogen ([H][H]) ⇌ N=C=NCc1ccc(N)cc1 + 2 water (O),-110.2
N=C=NCc1ccc([N+](=O)[O-])cc1 + chlorine (ClCl) ⇌ N=C=NCc1ccc([N+](=O)[O-])c(Cl)c1 + hydrogen chloride (Cl),-22.1
N=C=NCc1ccco1 + chlorine (ClCl) ⇌ N=C=NCc1occc1Cl + hydrogen chloride (Cl),-25.9
N=C=NCc1ccco1 + chlorine (ClCl) ⇌ N=C=NC(Cl)c1ccco1 + hydrogen chloride (Cl),-27.9
N=C=NCc1ccncc1 + chlorine (ClCl) ⇌ N=C=NCc1ccncc1Cl + hydrogen chloride (Cl),-28.6
N=C=NCc1ccncc1 + chlorine (ClCl) ⇌ N=C=NC(Cl)c1ccncc1 + hydrogen chloride (Cl),-29.2
C#CCN=C=O + methane (C) ⇌ acetylene (C#C) + CCN=C=O,1.6
C#CCN=C=O + hydrogen ([H][H]) ⇌ C=CCN=C=O,-43.5
C=C(C)CN=C=O + hydrogen bromide (Br) ⇌ CC(CBr)CN=C=O,-16.4
C=C(C)CN=C=O + methane (C) ⇌ C=CCN=C=O + ethane (CC),7.2
CC(=O)CCN=C=O + chlorine (ClCl) ⇌ O=C=NCCC(=O)CCl + hydrogen chloride (Cl),-23.6
CC(=O)CCN=C=O + chlorine (ClCl) ⇌ CC(=O)C(Cl)CN=C=O + hydrogen chloride (Cl),-26.9
CC(=O)CN=C=O + hydrogen cyanide (C#N) ⇌ CC(O)(C#N)CN=C=O,-10.1
CC(=O)CN=C=O + methanol (CO) ⇌ COC(C)(O)CN=C=O,-10.2
CC(=O)OCN=C=O + water (O) ⇌ acetic acid (CC(=O)O) + O=C=NCO,3.5
CC(=O)OCN=C=O + chlorine (ClCl) ⇌ CC(=O)OC(Cl)N=C=O + hydrogen chloride (Cl),-27.3